Tautomeric equilibria, calculated (isolated molecules, 298.15 K, ±0.5 kcal/mol)

tautomer A: tautomer B | ΔH (A to B) (kcal/mol) | ΔG (A to B) (kcal/mol)
C=C(O)CC(=O)OCOC: COCOC(=O)CC(C)=O | -10.4 | -11.1
C=C(O)C=C(O)OCOC: COCOC(=O)CC(C)=O | -30.4 | -30.9
COCOC(O)=CC(C)=O: COCOC(=O)CC(C)=O | -6.3 | -7.0
COCOC(=O)C=C(C)O: COCOC(=O)CC(C)=O | 2.5 | 1.3
C=CCc1cc(=O)nc(O)[nH]1: C=CCc1cc(=O)[nH]c(=O)[nH]1 | -17.5 | -17.5
CC=Cc1cc(=O)nc(O)[nH]1: C=CCc1cc(=O)[nH]c(=O)[nH]1 | -13.6 | -13.2
CC=Cc1cc(=O)[nH]c(=O)[nH]1: C=CCc1cc(=O)[nH]c(=O)[nH]1 | 4.0 | 4.4
C=CCC1=NC(O)=NC(=O)C1: C=CCc1cc(=O)[nH]c(=O)[nH]1 | -30.2 | -29.8
CC(C)c1cccc(S(=O)(=O)NC=[N+]([O-])O)c1: CC(C)c1cccc(S(=O)(=O)NC[N+](=O)[O-])c1 | -14.8 | -14.7